# Tautomers (computed, gas phase, 298.15 K, ±1.5 to 4 kJ/mol)

tautomer A	tautomer B	ΔH (A to B) (kJ/mol)	ΔG (A to B) (kJ/mol)
C[Si](C)(C)c1c[nH]nn1	C[Si](C)(C)c1cnn[nH]1	-7.4	-7.5
C[Si](C)(C)c1cn[nH]n1	C[Si](C)(C)c1cnn[nH]1	7.1	6.9
CSC1CC=C(O)C(=C(O)O)C1	CSC1CCC(=O)C(C(=O)O)C1	-107.6	-104.6
CSC1CCC(O)=C(C(=O)O)C1	CSC1CCC(=O)C(C(=O)O)C1	10.4	10.9
CSC1CC=C(O)C(C(=O)O)C1	CSC1CCC(=O)C(C(=O)O)C1	-39.9	-37.8
C=CC(N=CCCOC)c1ccc([N+](=O)[O-])cc1	C=CC(NC=CCOC)c1ccc([N+](=O)[O-])cc1	13.6	15.4
O=Cc1cccc(N=C(O)C=CO)c1	O=CCC(=O)Nc1cccc(C=O)c1	-40.2	-44.5
O=Cc1cccc(NC(=O)C=CO)c1	O=CCC(=O)Nc1cccc(C=O)c1	5.4	1.5
O=CC=C(O)Nc1cccc(C=O)c1	O=CCC(=O)Nc1cccc(C=O)c1	-20.5	-25.1
O=CCC(O)=Nc1cccc(C=O)c1	O=CCC(=O)Nc1cccc(C=O)c1	-51.5	-51.7
C=C(O)c1cc(C=O)c(OC)cc1SC1(N(C)C)CCCCN1	COc1cc(SC2(N(C)C)CCCCN2)c(C(C)=O)cc1C=O	-42.1	-47.9
Fc1ccn(C=Nc2n[nH]c(C=CN3CCCCCCC3)n2)n1	Fc1ccn(C=Nc2nc(C=CN3CCCCCCC3)n[nH]2)n1	4.1	3.5
Fc1ccn(C=Nc2nnc(C=CN3CCCCCCC3)[nH]2)n1	Fc1ccn(C=Nc2nc(C=CN3CCCCCCC3)n[nH]2)n1	-27.3	-24.6
C=C(O)[SiH2]CS(C)(=O)=O	CC(=O)[SiH2]CS(C)(=O)=O	-19.4	-23.9
COC1CC(N=C(C)O)CC=C1O	COC1CC(NC(C)=O)CCC1=O	-86.2	-88.5
C=C(O)NC1CC=C(O)C(OC)C1	COC1CC(NC(C)=O)CCC1=O	-142.4	-148.4
COC1=C(O)CCC(NC(C)=O)C1	COC1CC(NC(C)=O)CCC1=O	-26.7	-27.3
COC1=C(O)CCC(N=C(C)O)C1	COC1CC(NC(C)=O)CCC1=O	-77.9	-79.6
COC(O)=CC(C)=O	COC(=O)C=C(C)O	-42.1	-41.4
C=C(O)CC(=O)OC	COC(=O)C=C(C)O	-51.6	-50.6
C=C(O)C=C(O)OC	COC(=O)C=C(C)O	-135.6	-135.6
COC(=O)CC(C)=O	COC(=O)C=C(C)O	-13.1	-7.0
FC(F)(F)OC1C=CN=C1S	FC(F)(F)Oc1cc[nH]c1S	-66.0	-66.2
FC(F)(F)OC1C=CNC1=S	FC(F)(F)Oc1cc[nH]c1S	-30.3	-31.4
N#Cc1ccc(C(=N)C(O)O)cc1	N#Cc1ccc(C(N)C(=O)O)cc1	-75.9	-76.7
N#Cc1ccc(C(N)=C(O)O)cc1	N#Cc1ccc(C(N)C(=O)O)cc1	-64.2	-66.9
O=c1[nH]ncn1B(O)O	OB(O)n1cnnc1O	74.7	73.3